## Tautomeric equilibria, calculated (isolated molecules, 298.15 K, ±0.02 eV)

| tautomer A | tautomer B | ΔH (A to B) (eV) | ΔG (A to B) (eV) |
| --- | --- | --- | --- |
| COC(CC=O)CP(C)C | COC(C=CO)CP(C)C | 0.300 | 0.325 |
| COC(CC=O)Cc1ccc(C)cc1 | COC(C=CO)Cc1ccc(C)cc1 | 0.214 | 0.270 |
| COCC(C)CC=O | COCC(C)C=CO | 0.401 | 0.390 |
| COCC(CC=O)CC(C)(C)C | COCC(C=CO)CC(C)(C)C | 0.269 | 0.303 |